Geometry and vibrations of C#CN1CCCC[C@@H]1C(=O)C[C@@H]1SCC[C@H]1CCO, C15H23NO2S (computed, gas phase, Å, at the energy minimum):

Harmonic vibrations (cm^-1): 26, 34, 59, 69, 93, 106, 120, 133, 145, 164, 172, 188, 221, 242, 269, 279, 292, 333, 352, 356, 380, 393, 446, 455, 479, 502, 513, 516, 538, 554, 580, 593, 668, 696, 710, 748, 754, 804, 827, 855, 864, 873, 894, 924, 936, 946, 956, 982, 990, 1018, 1045, 1056, 1066, 1079, 1096, 1106, 1115, 1126, 1136, 1143, 1161, 1179, 1191, 1222, 1233, 1235, 1261, 1262, 1267, 1295, 1302, 1313, 1332, 1335, 1358, 1365, 1371, 1385, 1388, 1397, 1401, 1404, 1410, 1415, 1418, 1433, 1445, 1480, 1482, 1485, 1489, 1493, 1497, 1508, 1520, 1767, 2164, 3008, 3013, 3019, 3026, 3030, 3036, 3037, 3038, 3050, 3054, 3058, 3064, 3070, 3078, 3088, 3090, 3090, 3095, 3115, 3120, 3130, 3456, 3742
Zero-point energy: 9.868 eV
Entropy at 298.15 K (vibrations below 60 cm^-1 counted as 60): 593.1 J/(mol K)
Rotational constants (GHz): 0.474, 0.281, 0.220

42
C#CN1CCCC[C@@H]1C(=O)C[C@@H]1SCC[C@H]1CCO C15H23NO2S
C 1.2358 -2.9815 -0.7781
C 1.3137 -2.2334 0.1740
N 1.3693 -1.4102 1.2231
C 0.2630 -1.4591 2.1908
C 0.7716 -1.0354 3.5564
C 1.3978 0.3523 3.4928
C 2.4955 0.4018 2.4319
C 2.0538 -0.1146 1.0667
C 1.1096 0.8315 0.3146
O 0.2704 1.4779 0.9022
C 1.2649 0.8175 -1.1904
C 0.1288 1.4236 -2.0022
S -0.0773 3.2267 -1.7658
C -1.8020 3.0649 -1.2264
C -2.3059 1.8084 -1.9199
C -1.2246 0.7559 -1.7038
C -1.4129 -0.5254 -2.5095
C -2.3766 -1.4989 -1.8494
O -1.9162 -1.9233 -0.5758
H 1.3120 -3.7395 -1.5173
H -0.5569 -0.8129 1.8630
H -0.1014 -2.4838 2.2022
H 1.5098 -1.7648 3.8983
H -0.0584 -1.0473 4.2634
H 1.8258 0.6153 4.4605
H 0.6305 1.0874 3.2581
H 3.3340 -0.2189 2.7552
H 2.8670 1.4208 2.3146
H 2.9294 -0.3025 0.4443
H 2.2141 1.3187 -1.4089
H 1.4128 -0.2258 -1.4902
H 0.3709 1.2809 -3.0575
H -1.8335 2.9549 -0.1434
H -2.3405 3.9631 -1.5197
H -3.2672 1.4884 -1.5135
H -2.4317 2.0039 -2.9879
H -1.2382 0.4922 -0.6462
H -1.7634 -0.2873 -3.5183
H -0.4521 -1.0379 -2.6234
H -2.5439 -2.3588 -2.5048
H -3.3428 -1.0263 -1.6733
H -1.0347 -2.2987 -0.6864